**Reaction energies, computed (gas phase, 298.15 K, ±1.1 kcal/mol)**

reaction	type	heat of reaction (kcal/mol)	Gibbs energy of reaction (kcal/mol)	log10 K
CC(=O)Nc1ccc2c(c1)C(N)NC(C(O)c1ncon1)C2 + O (water) ⇌ CC(=O)O (acetic acid) + Nc1ccc2c(c1)C(N)NC(C(O)c1ncon1)C2	hydrolysis of the C(=O)-N bond	3.1	1.4	-1.0